Conformers, calculated (isolated molecules, atoms numbered as in the SMILES, hydrogens last, machine-learned potential, ±0.4 kJ/mol):

CC#C/C=N\OC(=O)CCN:

{"conformer": "1", "shape": "C4-N5-O6-C7 -179°; N5-O6-C7-O8 179°; O6-C7-C9-C10 -179°; C7-C9-C10-N11 67°; C9-C10-N11-H20 -74°", "relative_energy_kj_per_mol": 0.00}
{"conformer": "2", "shape": "C4-N5-O6-C7 -177°; N5-O6-C7-O8 2°; O6-C7-C9-C10 -177°; C7-C9-C10-N11 67°; C9-C10-N11-H20 -73°", "relative_energy_kj_per_mol": 0.05}
{"conformer": "3", "shape": "C4-N5-O6-C7 -177°; N5-O6-C7-O8 1°; O6-C7-C9-C10 -176°; C7-C9-C10-N11 66°; C9-C10-N11-H20 -73°", "relative_energy_kj_per_mol": 0.05}
{"conformer": "4", "shape": "C4-N5-O6-C7 178°; N5-O6-C7-O8 -1°; O6-C7-C9-C10 174°; C7-C9-C10-N11 -66°; C9-C10-N11-H20 -170°", "relative_energy_kj_per_mol": 0.05}
{"conformer": "5", "shape": "C4-N5-O6-C7 179°; N5-O6-C7-O8 0°; O6-C7-C9-C10 -173°; C7-C9-C10-N11 64°; C9-C10-N11-H20 57°", "relative_energy_kj_per_mol": 2.66}

N#CC/C=N/C(=O)C[N+](=O)[O-]:

{"conformer": "1", "shape": "C2-C3-C4-N5 134°; C4-N5-C6-O7 68°; N5-C6-C8-N9 43°; C6-C8-N9-O10 -131°", "relative_energy_kj_per_mol": 0.00}
{"conformer": "2", "shape": "C2-C3-C4-N5 -135°; C4-N5-C6-O7 65°; N5-C6-C8-N9 47°; C6-C8-N9-O10 44°", "relative_energy_kj_per_mol": 1.50}
{"conformer": "3", "shape": "C2-C3-C4-N5 -130°; C4-N5-C6-O7 45°; N5-C6-C8-N9 178°; C6-C8-N9-O10 92°", "relative_energy_kj_per_mol": 3.47}
{"conformer": "4", "shape": "C2-C3-C4-N5 0°; C4-N5-C6-O7 42°; N5-C6-C8-N9 173°; C6-C8-N9-O10 96°", "relative_energy_kj_per_mol": 3.88}
{"conformer": "5", "shape": "C2-C3-C4-N5 -136°; C4-N5-C6-O7 -42°; N5-C6-C8-N9 -175°; C6-C8-N9-O10 -94°", "relative_energy_kj_per_mol": 5.30}

COC(=O)n1nnc(OC(F)(F)F)n1:

{"conformer": "1", "shape": "C1-O2-C3-O4 0°; O2-C3-N5-N6 1°; N7-C8-O9-C10 -180°; C8-O9-C10-F11 -180°", "relative_energy_kj_per_mol": 0.00}
{"conformer": "2", "shape": "C1-O2-C3-O4 0°; O2-C3-N5-N6 180°; N7-C8-O9-C10 -180°; C8-O9-C10-F11 61°", "relative_energy_kj_per_mol": 0.45}
{"conformer": "3", "shape": "C1-O2-C3-O4 0°; O2-C3-N5-N6 1°; N7-C8-O9-C10 0°; C8-O9-C10-F11 61°", "relative_energy_kj_per_mol": 1.41}
{"conformer": "4", "shape": "C1-O2-C3-O4 0°; O2-C3-N5-N6 180°; N7-C8-O9-C10 0°; C8-O9-C10-F11 -61°", "relative_energy_kj_per_mol": 1.85}

CS(=O)(=O)CNC(=O)c1cccc(C(F)(F)F)c1:

{"conformer": "1", "shape": "C1-S2-C5-N6 -71°; S2-C5-N6-C7 96°; C5-N6-C7-O8 4°; N6-C7-C9-C10 161°; C12-C13-C14-F15 147°", "relative_energy_kj_per_mol": 0.00}
{"conformer": "2", "shape": "C1-S2-C5-N6 71°; S2-C5-N6-C7 -96°; C5-N6-C7-O8 -5°; N6-C7-C9-C10 20°; C12-C13-C14-F15 -24°", "relative_energy_kj_per_mol": 0.33}
{"conformer": "3", "shape": "C1-S2-C5-N6 -70°; S2-C5-N6-C7 98°; C5-N6-C7-O8 6°; N6-C7-C9-C10 28°; C12-C13-C14-F15 164°", "relative_energy_kj_per_mol": 0.49}
{"conformer": "4", "shape": "C1-S2-C5-N6 -71°; S2-C5-N6-C7 98°; C5-N6-C7-O8 10°; N6-C7-C9-C10 30°; C12-C13-C14-F15 -43°", "relative_energy_kj_per_mol": 0.60}
{"conformer": "5", "shape": "C1-S2-C5-N6 -70°; S2-C5-N6-C7 97°; C5-N6-C7-O8 8°; N6-C7-C9-C10 26°; C12-C13-C14-F15 -153°", "relative_energy_kj_per_mol": 0.62}

C=CC/C(Cl)=N/O:

{"conformer": "1", "shape": "C1-C2-C3-C4 -118°; C2-C3-C4-Cl5 68°; C4-N6-O7-H13 180°", "relative_energy_kj_per_mol": 0.00}
{"conformer": "2", "shape": "C1-C2-C3-C4 122°; C2-C3-C4-Cl5 64°; C4-N6-O7-H13 -180°", "relative_energy_kj_per_mol": 0.86}
{"conformer": "3", "shape": "C1-C2-C3-C4 11°; C2-C3-C4-Cl5 73°; C4-N6-O7-H13 180°", "relative_energy_kj_per_mol": 2.20}
{"conformer": "4", "shape": "C1-C2-C3-C4 -117°; C2-C3-C4-Cl5 66°; C4-N6-O7-H13 0°", "relative_energy_kj_per_mol": 5.17}
{"conformer": "5", "shape": "C1-C2-C3-C4 14°; C2-C3-C4-Cl5 72°; C4-N6-O7-H13 0°", "relative_energy_kj_per_mol": 7.82}

C=CC/C(Cl)=N\O:

{"conformer": "1", "shape": "C1-C2-C3-C4 115°; C2-C3-C4-Cl5 -91°; C4-N6-O7-H13 178°", "relative_energy_kj_per_mol": 0.00}
{"conformer": "2", "shape": "C1-C2-C3-C4 120°; C2-C3-C4-Cl5 72°; C4-N6-O7-H13 -179°", "relative_energy_kj_per_mol": 0.98}
{"conformer": "3", "shape": "C1-C2-C3-C4 7°; C2-C3-C4-Cl5 84°; C4-N6-O7-H13 -179°", "relative_energy_kj_per_mol": 1.00}